## Calculated conformers (gas phase, atoms numbered as in the SMILES, hydrogens last, from a machine-learned potential, ±0.1 kcal/mol)

### Nc1ccc([C@H]2CC[C@H](B(O)O)C2)cc1

conformer: shape | relative energy (kcal/mol)
1: H16-N1-C2-C3 155°; C4-C5-C6-C7 112°; C8-C9-B10-O11 42°; C9-B10-O11-H26 179°; C9-B10-O12-H27 2° | 0.00
2: H16-N1-C2-C3 28°; C4-C5-C6-C7 -68°; C8-C9-B10-O11 -175°; C9-B10-O11-H26 180°; C9-B10-O12-H27 0° | 0.13
3: H16-N1-C2-C3 27°; C4-C5-C6-C7 -168°; C8-C9-B10-O11 -129°; C9-B10-O11-H26 0°; C9-B10-O12-H27 179° | 0.96
4: H16-N1-C2-C3 155°; C4-C5-C6-C7 125°; C8-C9-B10-O11 -143°; C9-B10-O11-H26 -177°; C9-B10-O12-H27 177° | 3.33

### Nc1ccc([C@H]2CC[C@@H](B(O)O)C2)cc1

1: H16-N1-C2-C3 -156°; C4-C5-C6-C7 117°; C8-C9-B10-O11 54°; C9-B10-O11-H26 179°; C9-B10-O12-H27 1° | 0.00
2: H16-N1-C2-C3 27°; C4-C5-C6-C7 179°; C8-C9-B10-O11 17°; C9-B10-O11-H26 177°; C9-B10-O12-H27 3° | 0.78
3: H16-N1-C2-C3 -27°; C4-C5-C6-C7 24°; C8-C9-B10-O11 30°; C9-B10-O11-H26 176°; C9-B10-O12-H27 3° | 0.99
4: H16-N1-C2-C3 27°; C4-C5-C6-C7 -149°; C8-C9-B10-O11 -87°; C9-B10-O11-H26 -3°; C9-B10-O12-H27 4° | 3.10